# Bond dissociation enthalpy by substituent (computed, isolated molecules, 298.15 K, from a machine-learned potential, ±2 kJ/mol)

substituent      molecule               product                        bond dissociation enthalpy (kJ/mol)
benzyl           OCc1ccc(Cc2ccccc2)cc1  OCc1c[c]c(Cc2ccccc2)cc1 + [H]  471
hydroxymethyl    OCc1ccc(CO)cc1         OCc1[c]cc(CO)cc1 + [H]         474
H                OCc1ccccc1             OCc1c[c]ccc1 + [H]             471
tert-butyl       CC(C)(C)c1ccc(CO)cc1   CC(C)(C)c1[c]cc(CO)cc1 + [H]   465
acetyl           CC(=O)c1ccc(CO)cc1     CC(=O)c1[c]cc(CO)cc1 + [H]     467
trifluoromethyl  OCc1ccc(C(F)(F)F)cc1   OCc1c[c]c(C(F)(F)F)cc1 + [H]   475
acetoxy          CC(=O)Oc1ccc(CO)cc1    CC(=O)Oc1[c]cc(CO)cc1 + [H]    476
cyano            N#Cc1ccc(CO)cc1        N#Cc1[c]cc(CO)cc1 + [H]        477

substituent     molecule              product                       bond dissociation enthalpy (kJ/mol)
formyl          CCCC(O)CC=O           CCC[CH]O + [CH2]C=O           342
aminomethyl     CCCC(O)CCN            CCC[CH]O + [CH2]CN            377
dimethylamino   CCCC(O)CN(C)C         CCC[CH]O + [CH2]N(C)C         339
nitro           CCCC(O)C[N+](=O)[O-]  CCC[CH]O + [CH2][N+](=O)[O-]  373
cyano           CCCC(O)CC#N           CCC[CH]O + [CH2]C#N           340
chloro          CCCC(O)CCl            CCC[CH]O + [CH2]Cl            365
ethynyl         C#CCC(O)CCC           C#C[CH2] + CCC[CH]O           324
methylsulfonyl  CCCC(O)CS(C)(=O)=O    CCC[CH]O + [CH2]S(C)(=O)=O    382

substituent     molecule                   product                             bond dissociation enthalpy (kJ/mol)
methoxy         COCNC(=O)NCC(N)=O          COCNC(=O)N[CH]C(N)=O + [H]          353
formyl          NC(=O)CNC(=O)NCC=O         NC(=O)[CH]NC(=O)NCC=O + [H]         353
cyclopropyl     NC(=O)CNC(=O)NCC1CC1       NC(=O)[CH]NC(=O)NCC1CC1 + [H]       354
H               CNC(=O)NCC(N)=O            CNC(=O)N[CH]C(N)=O + [H]            353
hydroxymethyl   NC(=O)CNC(=O)NCCO          NC(=O)[CH]NC(=O)NCCO + [H]          351
tert-butyl      CC(C)(C)CNC(=O)NCC(N)=O    CC(C)(C)CNC(=O)N[CH]C(N)=O + [H]    352
mercapto        NC(=O)CNC(=O)NCS           NC(=O)[CH]NC(=O)NCS + [H]           344
methylsulfonyl  CS(=O)(=O)CNC(=O)NCC(N)=O  CS(=O)(=O)CNC(=O)N[CH]C(N)=O + [H]  354